# Geometry and vibrations of C[C@@H](F)P(C)C, C4H10FP (calculated, isolated molecules, Å, at the energy minimum)

Vibrational wavenumbers, cm⁻¹: 78, 175, 189, 196, 207, 229, 258, 322, 397, 476, 644, 704, 734, 830, 874, 893, 915, 973, 1020, 1095, 1143, 1302, 1315, 1331, 1349, 1412, 1466, 1473, 1479, 1485, 1490, 1509, 3038, 3040, 3048, 3048, 3127, 3128, 3131, 3132, 3133, 3135
Zero-point energy: 352 kJ/mol
Entropy at 298.15 K (vibrations below 60 cm^-1 counted as 60): 371.8 J/(mol K)
Rotational constants (GHz): 3.693, 2.162, 1.907

16
C[C@@H](F)P(C)C
H 2.06 -1.01 -0.18
P -0.14 -0.59 0.84
H 1.29 1.38 0.51
H -1.61 1.63 -0.60
H 1.11 0.95 2.23
H -0.83 -1.22 -1.37
H 1.93 -1.69 1.46
H -0.20 1.79 1.40
C 0.59 1.04 1.27
F 0.44 0.31 -1.65
H 1.15 -2.51 0.11
C 1.40 -1.53 0.52
H -2.08 0.80 -2.08
H -2.67 0.22 -0.52
C -1.82 0.66 -1.04
C -0.62 -0.25 -0.91